Computed geometry and vibrations (gas phase, Å, at the energy minimum)

C=C/C=C\c1cccc(C(F)F)c1, C11H10F2:

23
C11H10F2
C 1.2028 -1.7128 1.7844
C -1.2547 1.6833 -3.3142
F 0.0208 -3.9673 0.7134
H -1.5278 -3.0301 1.5129
H 2.8166 -0.6111 2.6660
C 1.5265 0.6594 1.5207
H 1.5179 -2.6653 2.1844
H -0.2830 0.3518 -2.0229
C 0.0617 -1.6331 0.9926
F -1.4055 -2.7790 -0.4460
H 2.0980 1.5543 1.7287
H -0.7460 3.3340 -1.3065
C 0.0056 2.0548 0.1537
C -0.4888 2.3069 -1.0731
C -0.6673 1.3546 -2.1561
C -0.7671 -2.8607 0.7508
C 1.9309 -0.5586 2.0493
H 0.1616 2.8996 0.8143
H -1.2493 -0.3622 -0.1247
C -0.3453 -0.4131 0.4642
C 0.3953 0.7479 0.7027
H -1.6470 2.6784 -3.4782
H -1.3559 0.9681 -4.1165

Vibrational wavenumbers, cm⁻¹: 19, 45, 66, 127, 154, 176, 215, 261, 331, 341, 407, 440, 462, 510, 529, 556, 650, 696, 707, 728, 768, 804, 843, 913, 930, 936, 947, 978, 985, 1000, 1016, 1039, 1097, 1114, 1130, 1139, 1190, 1198, 1261, 1273, 1312, 1325, 1348, 1390, 1400, 1407, 1474, 1476, 1522, 1624, 1644, 1657, 1688, 3086, 3146, 3148, 3166, 3179, 3181, 3197, 3209, 3213, 3244
Zero-point energy: 113.0 kcal/mol
Entropy at 298.15 K (vibrations below 60 cm^-1 counted as 60): 452.4 J/(mol K)
Rotational constants (GHz): 1.087, 0.531, 0.374

CCOc1ccc(S(=O)(=O)c2ccc(N)c(OCC)c2)o1, C14H17NO5S:

38
C14H17NO5S
H 3.3952 0.7869 -3.9662
H 0.6446 1.5140 4.3812
C -1.9887 1.4557 0.6521
C 1.4690 -4.1768 -2.1847
C 1.7438 0.4552 -2.8350
H -1.5829 2.5031 3.7254
C 0.6719 -2.9143 -1.9796
C -2.0344 2.4962 1.5179
H -0.9824 -1.0816 -1.4685
H 2.4148 -4.1213 -1.6498
H 0.4613 -2.7482 -0.9205
C -1.4141 0.6465 2.5785
H -2.3055 3.5054 1.2651
N 3.0006 0.1344 -3.3121
C 1.2861 1.7680 -2.7686
H 3.1119 -0.8292 -3.5780
H 1.9179 2.5632 -3.1417
H 1.6736 -4.3345 -3.2415
O -2.7153 2.6920 -1.4230
O -3.1582 0.2371 -1.2856
C 0.0400 2.0633 -2.2290
C -0.3258 -0.3032 -1.8241
H -1.5981 0.5855 5.0762
O 1.4510 -1.8306 -2.4773
C -0.7979 -0.0605 4.7113
H -0.3223 3.0795 -2.1822
S -2.3140 1.3687 -1.0541
C 0.9190 -0.5835 -2.3534
H 0.7367 0.7423 5.9665
C 0.5652 0.5644 4.9056
H 1.3415 -0.1020 4.5362
C -1.6606 1.9714 2.7955
O -1.0470 -0.3791 3.3362
O -1.6046 0.3048 1.2928
H -0.8677 -1.0150 5.2247
H 0.9077 -5.0305 -1.8093
H -0.2786 -2.9543 -2.5168
C -0.7537 1.0270 -1.7645

Vibrational wavenumbers, cm⁻¹: 14, 22, 38, 53, 68, 101, 103, 106, 119, 128, 177, 187, 200, 240, 257, 269, 281, 291, 304, 307, 345, 367, 374, 388, 411, 451, 456, 529, 539, 549, 572, 585, 596, 632, 641, 673, 690, 704, 745, 756, 815, 820, 833, 837, 872, 886, 892, 903, 954, 959, 972, 997, 1032, 1079, 1097, 1098, 1119, 1129, 1148, 1166, 1174, 1189, 1198, 1222, 1244, 1265, 1293, 1308, 1315, 1324, 1336, 1383, 1395, 1398, 1406, 1410, 1426, 1437, 1457, 1495, 1495, 1510, 1510, 1522, 1531, 1554, 1576, 1628, 1638, 1639, 1663, 3023, 3053, 3053, 3055, 3069, 3126, 3132, 3135, 3139, 3149, 3181, 3216, 3229, 3271, 3282, 3579, 3692
Zero-point energy: 189.0 kcal/mol
Entropy at 298.15 K (vibrations below 60 cm^-1 counted as 60): 623.0 J/(mol K)
Rotational constants (GHz): 0.340, 0.186, 0.150

OB(O)[C@H](Cl)CF, C2H5BClFO2:

12
C2H5BClFO2
H 0.8707 -2.1770 0.7864
H -1.2156 -1.1646 -0.1905
C -0.4600 -0.5426 0.2900
H -0.8521 1.9150 1.1454
H 1.0727 -1.4812 -0.8495
O -0.6576 2.0490 0.2134
C 0.8621 -1.2623 0.1972
H -0.0443 1.7470 -2.1149
B -0.4015 0.8832 -0.4186
F 1.8741 -0.4436 0.6716
Cl -0.9646 -0.3883 2.0077
O -0.0840 0.8654 -1.7382

Vibrational wavenumbers, cm⁻¹: 51, 93, 157, 201, 287, 368, 454, 473, 574, 622, 638, 765, 806, 959, 1022, 1048, 1065, 1109, 1194, 1265, 1287, 1388, 1428, 1465, 1506, 3064, 3086, 3128, 3820, 3857
Zero-point energy: 53.2 kcal/mol
Entropy at 298.15 K (vibrations below 60 cm^-1 counted as 60): 368.3 J/(mol K)
Rotational constants (GHz): 2.410, 1.840, 1.288

Sc1cc[nH]n1, C3H4N2S:

10
C3H4N2S
C 0.6228 0.4153 0.3710
H -1.2594 0.9140 1.4786
H -0.3286 -1.4841 -1.8231
N -0.2881 -0.8607 -1.0398
C -0.7535 0.3962 0.6850
C -1.3028 -0.4434 -0.2556
H 2.8590 0.8593 0.4601
N 0.9062 -0.3484 -0.6775
H -2.3152 -0.7664 -0.4188
S 1.8597 1.3183 1.2201

Vibrational wavenumbers, cm⁻¹: 149, 245, 279, 482, 485, 650, 684, 760, 862, 910, 945, 966, 1058, 1102, 1201, 1260, 1384, 1437, 1496, 1555, 2718, 3266, 3284, 3693
Zero-point energy: 44.1 kcal/mol
Entropy at 298.15 K (vibrations below 60 cm^-1 counted as 60): 316.0 J/(mol K)
Rotational constants (GHz): 9.199, 2.126, 1.727

C#Cc1ncnc2c1[C@H](C#Cc1ccc(C(C)(C)C)cc1)CCN2, C21H21N3:

45
C21H21N3
H 1.3698 5.4438 0.8069
H 4.2144 4.8477 -0.1082
C -1.0764 -0.4842 -0.0178
H 2.7817 1.5908 -1.3517
H 0.7013 -6.8466 0.6166
C -0.2649 0.6809 -0.1887
N -0.3846 -5.4827 1.6919
C 1.3507 2.9758 -0.5323
C -1.1155 -4.5574 -0.7610
C 0.0278 -6.0030 0.5386
C 2.5708 4.3335 -2.2307
C 1.0135 0.5768 -0.7494
H 2.2819 6.3132 -0.4245
N -0.2840 -5.6171 -0.6919
C -1.6166 -3.9122 0.3577
N -1.6721 -3.9104 2.7614
H -2.0559 -3.3055 -4.1166
H 3.0818 3.4532 -2.6186
C -1.2128 -4.4359 1.6017
C -2.5299 -2.7087 0.2957
C 0.0758 3.0668 0.0255
C 1.7989 1.7052 -0.9148
C -0.7227 1.9407 0.1965
C -1.7456 -1.4843 0.1056
H 0.6772 5.6921 -0.8031
H -1.2346 -4.2620 3.5948
H -3.1993 -2.8243 -0.5592
H -3.0414 -2.6883 3.7147
C -2.4510 -2.6885 2.8005
H 4.0874 3.0970 -0.2838
C -1.7917 -3.6682 -3.1542
H -0.3152 4.0244 0.3353
C 3.5564 3.9904 0.0421
H -4.0478 -3.4821 1.6094
H 1.3796 -0.3937 -1.0532
C -3.3599 -2.6357 1.5850
C 1.5978 5.4809 -0.2587
H 3.2174 5.1975 -2.3919
H 1.6569 4.4755 -2.8078
H -1.7086 2.0369 0.6292
H -3.9409 -1.7154 1.5983
C -1.4735 -4.0927 -2.0712
H 3.3559 3.8938 1.1093
C 2.2520 4.1877 -0.7384
H -1.8045 -1.8059 2.8109

Vibrational wavenumbers, cm⁻¹: 3, 18, 22, 44, 56, 75, 82, 113, 125, 156, 170, 217, 229, 243, 258, 278, 282, 312, 325, 334, 339, 340, 372, 388, 408, 412, 448, 461, 477, 481, 495, 508, 528, 549, 565, 569, 591, 626, 652, 655, 662, 669, 688, 726, 751, 765, 826, 850, 854, 857, 861, 891, 925, 946, 956, 957, 962, 973, 990, 994, 1029, 1039, 1048, 1054, 1059, 1091, 1133, 1138, 1141, 1173, 1206, 1210, 1239, 1241, 1246, 1254, 1282, 1298, 1308, 1312, 1314, 1330, 1338, 1354, 1372, 1400, 1400, 1400, 1430, 1435, 1438, 1463, 1485, 1487, 1490, 1494, 1509, 1513, 1515, 1525, 1550, 1557, 1600, 1615, 1623, 1658, 2172, 2292, 3019, 3029, 3029, 3034, 3050, 3059, 3101, 3104, 3105, 3110, 3111, 3116, 3118, 3118, 3181, 3185, 3190, 3201, 3212, 3461, 3640
Zero-point energy: 232.7 kcal/mol
Entropy at 298.15 K (vibrations below 60 cm^-1 counted as 60): 643.8 J/(mol K)
Rotational constants (GHz): 0.486, 0.096, 0.091

c1ccc(CS[C@H]2CC[C@H]3CCCC[C@H]3C2)cc1, C17H24S:

42
C17H24S
H -1.9275 -0.7355 1.3091
H -3.3150 -0.8127 -0.4663
C 3.3936 0.7426 2.3776
C -1.0980 -0.8992 -2.9366
H 4.7782 2.7412 0.0150
C -0.6371 -0.9222 -1.4783
C 0.1845 -0.8875 1.1066
C -2.6116 -0.9470 -3.1031
H 3.6440 -0.0795 3.0355
C -3.2511 0.2077 -2.3433
C -1.3820 0.1150 -0.6135
H -0.3650 -3.0705 -1.4748
C 1.7710 2.2862 1.5118
H -1.1223 0.8136 1.4283
H 1.0980 -2.6656 0.3157
H 2.4706 3.6361 -0.0037
H -3.0047 -1.8934 -2.7207
C 4.3562 1.2802 1.5345
H -3.3459 0.9291 -0.3002
C -1.1178 -0.1333 0.8861
S 0.6254 -1.0697 2.8523
C 2.7337 2.8258 0.6619
C 1.0418 0.6480 3.2717
C 4.0282 2.3239 0.6718
H 0.7620 2.6801 1.5028
H 1.3921 0.5950 4.3025
H -2.8687 -0.9025 -4.1622
H -0.7370 0.0258 -3.3974
H -0.9956 1.1039 -0.8835
H 5.3633 0.8874 1.5492
C -0.7294 -2.2898 -0.8054
H -0.6227 -1.7224 -3.4750
H 0.1403 1.2594 3.2602
H -4.3351 0.2005 -2.4667
H -1.7741 -2.5266 -0.5928
H 1.0053 -0.3425 0.6367
C 2.0904 1.2432 2.3777
C -2.8911 0.1135 -0.8677
H -2.8887 1.1549 -2.7547
C 0.0893 -2.2944 0.4997
H -0.3703 -2.9705 1.2246
H 0.4228 -0.6482 -1.4857

Vibrational wavenumbers, cm⁻¹: 17, 33, 34, 80, 97, 114, 151, 167, 188, 231, 287, 296, 325, 340, 348, 368, 405, 410, 442, 450, 480, 525, 566, 574, 614, 627, 707, 713, 753, 768, 784, 811, 824, 857, 860, 865, 875, 892, 905, 930, 933, 960, 964, 987, 1003, 1005, 1018, 1026, 1040, 1049, 1062, 1079, 1095, 1096, 1123, 1130, 1149, 1163, 1167, 1171, 1177, 1198, 1220, 1227, 1241, 1258, 1270, 1283, 1289, 1304, 1311, 1326, 1334, 1342, 1353, 1360, 1362, 1369, 1378, 1385, 1386, 1390, 1403, 1420, 1473, 1484, 1488, 1489, 1492, 1492, 1496, 1506, 1515, 1532, 1633, 1652, 2998, 3007, 3012, 3016, 3020, 3021, 3024, 3031, 3042, 3053, 3055, 3060, 3061, 3072, 3074, 3077, 3079, 3094, 3107, 3165, 3176, 3186, 3195, 3207
Zero-point energy: 235.3 kcal/mol
Entropy at 298.15 K (vibrations below 60 cm^-1 counted as 60): 539.3 J/(mol K)
Rotational constants (GHz): 0.631, 0.221, 0.196